# Conformers (calculated, isolated molecules, atoms numbered as in the SMILES, hydrogens last, machine-learned potential, ±0.4 kJ/mol)

## CS[C@H]1C[C@H]2[C@H]3CCCC[C@]3(C)C[C@]21NCc1ccc(Br)c(C)c1

conformer: shape | energy above the lowest (kJ/mol)
1: C1-S2-C3-C4 70°; C13-C14-N15-C16 72°; C14-N15-C16-C17 179°; N15-C16-C17-C18 -117°; C5 on C6 equatorial; C12 on C11 axial; C13 on C11 equatorial | 0.00
2: C1-S2-C3-C4 172°; C13-C14-N15-C16 -176°; C14-N15-C16-C17 -99°; N15-C16-C17-C18 -47°; C5 on C6 equatorial; C12 on C11 axial; C13 on C11 equatorial | 0.22
3: C1-S2-C3-C4 178°; C13-C14-N15-C16 -62°; C14-N15-C16-C17 -61°; N15-C16-C17-C18 -61°; C5 on C6 equatorial; C12 on C11 axial; C13 on C11 equatorial | 0.34
4: C1-S2-C3-C4 174°; C13-C14-N15-C16 68°; C14-N15-C16-C17 -176°; N15-C16-C17-C18 -139°; C5 on C6 equatorial; C12 on C11 axial; C13 on C11 equatorial | 0.52
5: C1-S2-C3-C4 173°; C13-C14-N15-C16 70°; C14-N15-C16-C17 180°; N15-C16-C17-C18 -129°; C5 on C6 equatorial; C12 on C11 axial; C13 on C11 equatorial | 0.70

## CS[C@H]1C[C@H]2[C@@H]3CCCC[C@]3(C)C[C@]21NCc1ccc(Br)c(C)c1

1: C1-S2-C3-C4 -179°; C13-C14-N15-C16 72°; C14-N15-C16-C17 -177°; N15-C16-C17-C18 39°; C5 on C6 axial; C12 on C11 axial; C13 on C11 equatorial | 0.00
2: C1-S2-C3-C4 72°; C13-C14-N15-C16 76°; C14-N15-C16-C17 179°; N15-C16-C17-C18 -129°; C5 on C6 axial; C12 on C11 axial; C13 on C11 equatorial | 4.17
3: C1-S2-C3-C4 70°; C13-C14-N15-C16 76°; C14-N15-C16-C17 175°; N15-C16-C17-C18 59°; C5 on C6 axial; C12 on C11 axial; C13 on C11 equatorial | 4.74
4: C1-S2-C3-C4 -180°; C13-C14-N15-C16 -170°; C14-N15-C16-C17 -97°; N15-C16-C17-C18 -31°; C5 on C6 axial; C12 on C11 axial; C13 on C11 equatorial | 6.15
5: C1-S2-C3-C4 73°; C13-C14-N15-C16 -56°; C14-N15-C16-C17 -85°; N15-C16-C17-C18 146°; C5 on C6 axial; C12 on C11 axial; C13 on C11 equatorial | 7.60

## OC[C@@H]1C=C[C@H](Cc2ccccc2)C=C1

1: H16-O1-C2-C3 45°; O1-C2-C3-C4 56°; C5-C6-C7-C8 -64°; C6-C7-C8-C9 -88° | 0.00
2: H16-O1-C2-C3 -80°; O1-C2-C3-C4 -177°; C5-C6-C7-C8 -63°; C6-C7-C8-C9 -88° | 1.33
3: H16-O1-C2-C3 -48°; O1-C2-C3-C4 62°; C5-C6-C7-C8 59°; C6-C7-C8-C9 -104° | 4.08
4: H16-O1-C2-C3 67°; O1-C2-C3-C4 -175°; C5-C6-C7-C8 -61°; C6-C7-C8-C9 -87° | 4.67

## O=C(Nc1cncnn1)[C@H]1CCNCS[C@@H]2CCC[C@@H]21

1: O1-C2-N3-C4 4°; C2-N3-C4-C5 -6°; O1-C2-C10-C11 -87° | 0.00
2: O1-C2-N3-C4 -1°; C2-N3-C4-C5 1°; O1-C2-C10-C11 -65° | 0.73
3: O1-C2-N3-C4 2°; C2-N3-C4-C5 -2°; O1-C2-C10-C11 -80° | 2.41
4: O1-C2-N3-C4 1°; C2-N3-C4-C5 -3°; O1-C2-C10-C11 118° | 6.74
5: O1-C2-N3-C4 -8°; C2-N3-C4-C5 12°; O1-C2-C10-C11 -38° | 6.78